## Molecules in contact, computed (gas phase, best geometry found, against the relaxed molecules far apart, ±0.1 kcal/mol)

pair: binding energy (kcal/mol), closest contact
CC(N)N with CS (methanethiol): 4.1, N···H 2.57 Å
BrN1CCCO1 with CC(N)=O (acetamide): 7.1, H···O 2.50 Å